**Vibrations, computed (gas phase, harmonic)**

O=C=C(CC(=O)O)Oc1ccccc1, C10H8O4

Frequencies (harmonic, cm-1): 26, 32, 41, 57, 82, 156, 161, 221, 345, 365, 386, 419, 462, 493, 511, 523, 597, 620, 645, 659, 703, 722, 766, 791, 840, 866, 891, 911, 949, 982, 1000, 1017, 1043, 1098, 1159, 1171, 1180, 1196, 1227, 1260, 1318, 1328, 1352, 1403, 1430, 1451, 1492, 1526, 1642, 1650, 1832, 2194, 3053, 3100, 3186, 3194, 3205, 3210, 3215, 3770
Zero-point energy: 4.409 eV
Entropy at 298.15 K (vibrations below 60 cm^-1 counted as 60): 474.9 J/(mol K)
Rotational constants (GHz): 1.005, 0.436, 0.359

O=C=C(CC(F)(F)F)C(F)F, C5H3F5O

Frequencies (harmonic, cm-1): 31, 49, 67, 103, 138, 201, 259, 322, 364, 451, 481, 539, 542, 546, 599, 664, 757, 827, 862, 924, 1088, 1116, 1131, 1194, 1257, 1290, 1309, 1391, 1396, 1408, 1452, 1474, 2213, 3082, 3115, 3140
Zero-point energy: 2.218 eV
Entropy at 298.15 K (vibrations below 60 cm^-1 counted as 60): 429.3 J/(mol K)
Rotational constants (GHz): 1.559, 0.741, 0.586

O=C=C(CC(F)F)Oc1ccccc1, C10H8F2O2

Frequencies (harmonic, cm-1): 27, 43, 44, 62, 90, 152, 163, 228, 338, 349, 395, 419, 448, 477, 509, 516, 567, 615, 620, 700, 704, 766, 788, 839, 861, 896, 911, 982, 1001, 1017, 1042, 1049, 1098, 1109, 1150, 1171, 1181, 1215, 1235, 1258, 1323, 1334, 1352, 1406, 1409, 1448, 1461, 1492, 1526, 1642, 1649, 2194, 3052, 3105, 3120, 3187, 3194, 3204, 3209, 3215
Zero-point energy: 4.374 eV
Entropy at 298.15 K (vibrations below 60 cm^-1 counted as 60): 474.7 J/(mol K)
Rotational constants (GHz): 1.058, 0.389, 0.328